Calculated enthalpies of isomers of C12H11N3O2 (isolated molecules, 298.15 K, machine-learned potential, ±1.1 kJ/mol)

isomer	ΔH relative to the lowest isomer listed (kJ/mol)
O/N=C\c1cncc(OCc2ccccc2)n1	4
O/N=C/c1cncc(OCc2ccccc2)n1	0